**Bonds broken and formed (calculated, isolated molecules, 298.15 K, bond dissociation enthalpies in kcal/mol, from a machine-learned potential, ±0.6 kcal/mol)**

CC(=O)CNC(=O)NCC(F)(F)F + methane, C → CCNC(=O)NCC(C)=O + fluoroform, FC(F)F; broken C-C in CC(=O)CNC(=O)NCC(F)(F)F 93.4, C-H in methane, C 104.7; formed C-C in CCNC(=O)NCC(C)=O 83.4, C-H in fluoroform, FC(F)F 106.6; ΔH 198.1 - 190.0 = 8.1 kcal/mol